# Bond strengths, computed (gas phase, 298.15 K, ±0.5 kcal/mol)

## Fc1cn[nH]n1

bond: radicals formed | bond dissociation enthalpy (kcal/mol)
C-F: fluorine atom, [F] + [c]1cn[nH]n1 | 129.3
C-H: Fc1[c]n[nH]n1 + hydrogen atom, [H] | 121.5
N-H: FC1=N[N]N=C1 + hydrogen atom, [H] | 107.6

## Fc1cnc(CN=Cc2nccc3c2cnc2ccccc23)cn1

C-F: fluorine atom, [F] + [c]1cnc(CN=Cc2nccc3c2cnc2ccccc23)cn1 | 125.0
C-C: Fc1cn[c]cn1 + [CH2]N=Cc1nccc2c1cnc1ccccc12 | 85.1
C-N: [CH2]c1cnc(F)cn1 + [N]=Cc1nccc2c1cnc1ccccc12 | 64.8
C-C: [CH]=NCc1cnc(F)cn1 + [c]1nccc2c1cnc1ccccc12 | 99.5
C-H: Fc1[c]nc(CN=Cc2nccc3c2cnc2ccccc23)cn1 + hydrogen atom, [H] | 108.1
C-H: Fc1cnc([CH]N=Cc2nccc3c2cnc2ccccc23)cn1 + hydrogen atom, [H] | 75.5
C-H: Fc1cnc(CN=[C]c2nccc3c2cnc2ccccc23)cn1 + hydrogen atom, [H] | 97.0
C-H: Fc1cnc(CN=Cc2n[c]cc3c2cnc2ccccc23)cn1 + hydrogen atom, [H] | 108.5
C-H: Fc1cnc(CN=Cc2nc[c]c3c2cnc2ccccc23)cn1 + hydrogen atom, [H] | 112.8
C-H: Fc1cnc(CN=Cc2nccc3c2[c]nc2ccccc23)cn1 + hydrogen atom, [H] | 104.8
C-H: Fc1cnc(CN=Cc2nccc3c2cnc2[c]cccc23)cn1 + hydrogen atom, [H] | 115.2
C-H: Fc1cnc(CN=Cc2nccc3c2cnc2c[c]ccc23)cn1 + hydrogen atom, [H] | 113.0
C-H: Fc1cnc(CN=Cc2nccc3c2cnc2cc[c]cc23)cn1 + hydrogen atom, [H] | 113.1
C-H: Fc1cnc(CN=Cc2nccc3c2cnc2ccc[c]c23)cn1 + hydrogen atom, [H] | 111.6
C-H: Fc1cnc(CN=Cc2nccc3c2cnc2ccccc23)[c]n1 + hydrogen atom, [H] | 109.3

## Fc1cnc(Cl)cc1S

C-F: fluorine atom, [F] + Sc1[c]cnc(Cl)c1 | 125.6
C-Cl: Fc1cn[c]cc1S + chlorine atom, [Cl] | 93.0
C-S: Fc1[c]cc(Cl)nc1 + sulfanyl radical, [SH] | 90.7
C-H: Fc1[c]nc(Cl)cc1S + hydrogen atom, [H] | 109.2
C-H: Fc1cnc(Cl)[c]c1S + hydrogen atom, [H] | 114.9
S-H: Fc1cnc(Cl)cc1[S] + hydrogen atom, [H] | 85.9

## Fc1cncc(F)c1Cl

C-F: fluorine atom, [F] + Fc1cnc[c]c1Cl | 123.9
C-Cl: Fc1[c]c(F)cnc1 + chlorine atom, [Cl] | 96.6
C-H: Fc1[c]ncc(F)c1Cl + hydrogen atom, [H] | 109.2